Bond dissociation enthalpies, calculated (gas phase, 298.15 K, some bonds left out, ±0.02 eV)

**FCCSSCCl**

bond	radicals formed	bond dissociation enthalpy (eV)
C-F	fluorine atom ([F]) + [CH2]CSSCCl	4.820
C-C	[CH2]F + [CH2]SSCCl	3.746
C-S	[CH2]CF + [S]SCCl	2.656
S-S	FCC[S] + [S]CCl	2.870
C-S	FCCS[S] + [CH2]Cl	2.439
C-Cl	[CH2]SSCCF + chlorine atom ([Cl])	3.338
C-H	F[CH]CSSCCl + hydrogen atom ([H])	4.248
C-H	FC[CH]SSCCl + hydrogen atom ([H])	4.132
C-H	FCCSS[CH]Cl + hydrogen atom ([H])	4.066

**N#CCCSSCBr**

bond	radicals formed	bond dissociation enthalpy (eV)
C-C	[C]#N + [CH2]CSSCBr	5.158
C-C	[CH2]C#N + [CH2]SSCBr	3.372
C-S	[CH2]CC#N + [S]SCBr	2.666
S-S	N#CCC[S] + [S]CBr	2.915
C-S	N#CCCS[S] + [CH2]Br	2.523
C-Br	[CH2]SSCCC#N + bromine atom ([Br])	2.760
C-H	N#C[CH]CSSCBr + hydrogen atom ([H])	4.022
C-H	N#CC[CH]SSCBr + hydrogen atom ([H])	4.152
C-H	N#CCCSS[CH]Br + hydrogen atom ([H])	4.118

**N#CCSSCC=O**

bond	radicals formed	bond dissociation enthalpy (eV)
C-C	[C]#N + [CH2]SSCC=O	4.859
C-S	[CH2]C#N + O=CCS[S]	2.193
S-S	N#CC[S] + O=CC[S]	2.908
C-S	N#CCS[S] + [CH2]C=O	2.302
C-C	[CH2]SSCC#N + formyl radical ([CH]=O)	3.351
C-H	N#C[CH]SSCC=O + hydrogen atom ([H])	3.788
C-H	N#CCSS[CH]C=O + hydrogen atom ([H])	3.791
C-H	N#CCSSC[C]=O + hydrogen atom ([H])	3.850

**NCSSCC(N)=O**

bond	radicals formed	bond dissociation enthalpy (eV)
C-N	amino radical ([NH2]) + [CH2]SSCC(N)=O	3.578
C-S	[CH2]N + NC(=O)CS[S]	2.379
S-S	NC[S] + NC(=O)C[S]	2.863
C-S	NCS[S] + [CH2]C(N)=O	2.390
C-C	[CH2]SSCN + N[C]=O	3.507
C-N	NCSSC[C]=O + amino radical ([NH2])	4.340
N-H	[NH]CSSCC(N)=O + hydrogen atom ([H])	4.387
C-H	NCSS[CH]C(N)=O + hydrogen atom ([H])	3.902
N-H	[NH]C(=O)CSSCN + hydrogen atom ([H])	4.896

**NCSSCCC(=O)O**

bond	radicals formed	bond dissociation enthalpy (eV)
C-N	amino radical ([NH2]) + [CH2]SSCCC(=O)O	3.603
C-S	[CH2]N + O=C(O)CCS[S]	2.369
S-S	NC[S] + O=C(O)CC[S]	2.926
C-S	NCS[S] + [CH2]CC(=O)O	2.574
C-C	[CH2]SSCN + [CH2]C(=O)O	3.503
C-C	[CH2]CSSCN + O=[C]O	3.981
C-O	NCSSCC[C]=O + hydroxyl radical ([OH])	4.774
N-H	[NH]CSSCCC(=O)O + hydrogen atom ([H])	4.408
C-H	N[CH]SSCCC(=O)O + hydrogen atom ([H])	3.810
C-H	NCSS[CH]CC(=O)O + hydrogen atom ([H])	4.081
C-H	NCSSC[CH]C(=O)O + hydrogen atom ([H])	4.027
O-H	NCSSCCC([O])=O + hydrogen atom ([H])	4.768

**O=C(O)CCSSCO**

bond	radicals formed	bond dissociation enthalpy (eV)
C-O	O=[C]CCSSCO + hydroxyl radical ([OH])	4.856
C-C	O=[C]O + [CH2]CSSCO	4.126
C-C	[CH2]C(=O)O + [CH2]SSCO	3.635
C-S	[CH2]CC(=O)O + OCS[S]	2.732
S-S	O=C(O)CC[S] + OC[S]	3.021
C-S	O=C(O)CCS[S] + [CH2]O	2.619
C-O	[CH2]SSCCC(=O)O + hydroxyl radical ([OH])	4.038
O-H	[O]C(=O)CCSSCO + hydrogen atom ([H])	4.864
C-H	O=C(O)[CH]CSSCO + hydrogen atom ([H])	4.082
C-H	O=C(O)C[CH]SSCO + hydrogen atom ([H])	4.078
C-H	O=C(O)CCSS[CH]O + hydrogen atom ([H])	3.923
O-H	[O]CSSCCC(=O)O + hydrogen atom ([H])	4.691